**Proton affinities (calculated, gas phase, 298.15 K, from a machine-learned potential, ±0.02 eV)**

NNC1CCCC1

ion formed	atom	proton affinity (eV)
N[NH2+]C1CCCC1	N	9.596
[NH3+]NC1CCCC1	N	9.300

NNC1CCCCC1O

ion formed	atom	proton affinity (eV)
N[NH2+]C1CCCCC1O	N	9.784
[NH3+]NC1CCCCC1O	N	9.777

NNC1CCCCCN1

ion formed	atom	proton affinity (eV)
NNC1CCCCC[NH2+]1	N	10.281
N[NH2+]C1CCCCCN1	N	9.933
[NH3+]NC1CCCCCN1	N	9.884

NNC1CCCCCO1

ion formed	atom	proton affinity (eV)
N[NH2+]C1CCCCCO1	N	9.549
[NH3+]NC1CCCCCO1	N	9.457

NNC1CCCCS1

ion formed	atom	proton affinity (eV)
N[NH2+]C1CCCCS1	N	9.551
[NH3+]NC1CCCCS1	N	9.499
NNC1CCCC[SH+]1	S	9.164

NNC1CCCNC1

ion formed	atom	proton affinity (eV)
NNC1CCC[NH2+]C1	N	10.215
N[NH2+]C1CCCNC1	N	9.943
[NH3+]NC1CCCNC1	N	9.518